# Reaction thermochemistry, computed (isolated molecules, 298.15 K, ±0.02 to 0.05 eV)

reaction: type; ΔH (eV); Gibbs energy of reaction (eV)
C[Si](C)(C)CSCc1ccc(N)cc1 + nitric acid (O[N+](=O)[O-]) ⇌ C[Si](C)(C)CSCc1ccc(N)c([N+](=O)[O-])c1 + water (O): nitration of the aromatic ring with nitric acid; -1.428; -1.343
COCC=NCC(=O)OC + chlorine (ClCl) ⇌ COCC=NCC(=O)OCCl + hydrogen chloride (Cl): chlorination of a saturated carbon; -1.204; -1.183
CC#CC=CC(=O)Cc1ccc(C#N)cc1 + water (O) ⇌ CC#CC(O)CC(=O)Cc1ccc(C#N)cc1: addition of water to the C=C bond; -0.232; 0.279
Brc1ccc2cccc(Br)c2c1 + hydrogen chloride (Cl) ⇌ Clc1ccc2cccc(Br)c2c1 + hydrogen bromide (Br): exchange of bromine for chlorine; 0.046; 0.046
CC(=O)OC1CC(=O)N(C#N)C1 + water (O) ⇌ acetic acid (CC(=O)O) + N#CN1CC(O)CC1=O: hydrolysis of the C(=O)-O bond; 0.169; 0.100
N#CCNc1cccc(C#N)c1 + chlorine (ClCl) ⇌ N#Cc1cccc(NC(Cl)C#N)c1 + hydrogen chloride (Cl): chlorination of a saturated carbon; -1.152; -1.128
COC(=O)c1ccc2ccc(N(C)C)nc2c1 + nitric acid (O[N+](=O)[O-]) ⇌ COC(=O)c1ccc2ccc(N(C)C)nc2c1[N+](=O)[O-] + water (O): nitration of the aromatic ring with nitric acid; -1.010; -0.947
COC=CC(C=O)C(F)F + hydrogen peroxide (OO) ⇌ COC=CC(C(=O)O)C(F)F + water (O): oxidation of the C(=O)-H group with hydrogen peroxide; -3.828; -3.766
COB(O)n1nc(N(O)CCCc2ccccc2)nc1Cl + chlorine (ClCl) ⇌ COB(O)n1nc(N(O)CCCc2ccc(Cl)cc2)nc1Cl + hydrogen chloride (Cl): chlorination of the aromatic ring; -1.241; -1.254
O=C(O)CC#CCc1ccco1 + methane (C) ⇌ carboxymethylacetylene (C#CCC(=O)O) + 2-ethylfuran (CCc1ccco1): exchange of groups with methane; 0.274; 0.174
OCCc1cnnnc1 ⇌ C=Cc1cnnnc1 + water (O): loss of water; 0.334; -0.147
CC(C)C1CCC(=O)O1 + chlorine (ClCl) ⇌ CC(C)C1(Cl)CCC(=O)O1 + hydrogen chloride (Cl): chlorination of a saturated carbon; -1.430; -1.386